**Deprotonation enthalpies of CC1CCCCC(O)C1 (calculated, gas phase, 298.15 K, machine-learned potential, ±0.5 kcal/mol)**

ion formed: atom, deprotonation enthalpy (kcal/mol)
- CC1CCCCC([O-])C1: O, 373.3